## Computed binding of pairs of molecules (isolated molecules, best geometry found, against the relaxed molecules far apart, machine-learned potential, ±0.004 eV)

pair,interaction energy (eV),closest contact
[SiH3]N1CC1 with CC#N,-0.210,N···H 2.60 Å
CC#CN1CC1 with CS,-0.178,N···H 2.58 Å
[SiH3][C@@H]1COCO1 with CCO,-0.256,O···H 1.93 Å
C=CCNC=C with N#Cc1ccccc1,-0.177,H···H 2.77 Å